Conformers (calculated, gas phase, atoms numbered as in the SMILES, hydrogens last, from a machine-learned potential, ±0.1 kcal/mol)

CN(CCN)[C@@H]1[C@H]2C[C@@H]2C[C@@H]([Si](C)(C)C)[C@@H]1OCc1nnon1

conformer  shape                                                                                                                            energy above the lowest (kcal/mol)
1          C1-N2-C3-C4 -76°; N2-C3-C4-N5 -65°; C3-C4-N5-H31 64°; C1-N2-C6-C7 -74°; C10-C11-Si12-C13 -159°; hydrogen bond N5-H···N20 2.29 Å  0.00
2          C1-N2-C3-C4 -82°; N2-C3-C4-N5 -178°; C3-C4-N5-H31 -173°; C1-N2-C6-C7 -72°; C10-C11-Si12-C13 71°                                  0.89
3          C1-N2-C3-C4 -99°; N2-C3-C4-N5 54°; C3-C4-N5-H31 -71°; C1-N2-C6-C7 -71°; C10-C11-Si12-C13 82°                                     1.19
4          C1-N2-C3-C4 54°; N2-C3-C4-N5 55°; C3-C4-N5-H31 67°; C1-N2-C6-C7 55°; C10-C11-Si12-C13 73°                                        1.59
5          C1-N2-C3-C4 -70°; N2-C3-C4-N5 176°; C3-C4-N5-H31 -68°; C1-N2-C6-C7 49°; C10-C11-Si12-C13 -154°                                   2.94

CN(CCN)[C@@H]1CCC[C@@H]2CCCC[C@@H]2N1

conformer  shape                                                                                                                                             energy above the lowest (kcal/mol)
1          C1-N2-C3-C4 68°; N2-C3-C4-N5 175°; C3-C4-N5-H24 -58°; C1-N2-C6-C7 51°; C9 on C10 axial; N16 on C15 equatorial                                     0.00
2          C1-N2-C3-C4 -102°; N2-C3-C4-N5 56°; C3-C4-N5-H24 177°; C1-N2-C6-C7 -73°; C9 on C10 axial; N16 on C15 equatorial                                   0.05
3          C1-N2-C3-C4 -82°; N2-C3-C4-N5 179°; C3-C4-N5-H24 -68°; C1-N2-C6-C7 -75°; C9 on C10 axial; N16 on C15 equatorial                                   0.09
4          C1-N2-C3-C4 -170°; N2-C3-C4-N5 52°; C3-C4-N5-H24 166°; C1-N2-C6-C7 -79°; C9 on C10 axial; N16 on C15 equatorial; hydrogen bond N16-H···N5 2.21 Å  0.20
5          C1-N2-C3-C4 -65°; N2-C3-C4-N5 -60°; C3-C4-N5-H24 169°; C1-N2-C6-C7 -162°; C9 on C10 axial; N16 on C15 equatorial                                  0.85

CN(CCN)[C@@H]1CCC[C@H]2CCCC[C@@H]2N1

conformer  shape                                                                                                                 energy above the lowest (kcal/mol)
1          C1-N2-C3-C4 83°; N2-C3-C4-N5 60°; C3-C4-N5-H24 -48°; C1-N2-C6-C7 -158°; C9 on C10 equatorial; N16 on C15 equatorial   0.00
2          C1-N2-C3-C4 165°; N2-C3-C4-N5 -53°; C3-C4-N5-H24 44°; C1-N2-C6-C7 59°; C9 on C10 equatorial; N16 on C15 equatorial    0.47
3          C1-N2-C3-C4 -104°; N2-C3-C4-N5 56°; C3-C4-N5-H24 177°; C1-N2-C6-C7 -68°; C9 on C10 equatorial; N16 on C15 equatorial  0.81
4          C1-N2-C3-C4 86°; N2-C3-C4-N5 -176°; C3-C4-N5-H24 67°; C1-N2-C6-C7 -159°; C9 on C10 equatorial; N16 on C15 equatorial  1.69
5          C1-N2-C3-C4 -87°; N2-C3-C4-N5 71°; C3-C4-N5-H24 68°; C1-N2-C6-C7 -69°; C9 on C10 equatorial; N16 on C15 equatorial    1.74

CN(CCN)[C@@H]1CCC[C@H]2CCCC[C@H]2N1

conformer  shape                                                                                                                                              energy above the lowest (kcal/mol)
1          C1-N2-C3-C4 -58°; N2-C3-C4-N5 -87°; C3-C4-N5-H24 176°; C1-N2-C6-C7 -164°; C9 on C10 axial; N16 on C15 equatorial; hydrogen bond N16-H···N5 2.08 Å  0.00
2          C1-N2-C3-C4 -81°; N2-C3-C4-N5 -60°; C3-C4-N5-H24 179°; C1-N2-C6-C7 -72°                                                                            0.08
3          C1-N2-C3-C4 -78°; N2-C3-C4-N5 -58°; C3-C4-N5-H24 47°; C1-N2-C6-C7 67°                                                                              1.28
4          C1-N2-C3-C4 52°; N2-C3-C4-N5 67°; C3-C4-N5-H24 63°; C1-N2-C6-C7 79°; hydrogen bond N16-H···N5 2.12 Å                                               1.80
5          C1-N2-C3-C4 -77°; N2-C3-C4-N5 -179°; C3-C4-N5-H24 69°; C1-N2-C6-C7 -74°                                                                            2.44